**Computed conformers (gas phase, atoms numbered as in the SMILES, hydrogens last, from a machine-learned potential, ±0.004 eV)**

COC(=O)[C@@H]1CCCC[C@@H]1C(=O)c1ccccc1B(O)O

conformer,shape,relative energy (eV)
1,C1-O2-C3-O4 -2°; O2-C3-C5-C6 -20°; C9-C10-C11-O12 -114°; C10-C11-C13-C14 22°; C17-C18-B19-O20 67°; C3 on C5 equatorial; C11 on C10 axial,0.000
2,C1-O2-C3-O4 3°; O2-C3-C5-C6 -101°; C9-C10-C11-O12 -107°; C10-C11-C13-C14 8°; C17-C18-B19-O20 -90°; C3 on C5 axial; C11 on C10 equatorial,0.021
3,C1-O2-C3-O4 5°; O2-C3-C5-C6 -171°; C9-C10-C11-O12 -34°; C10-C11-C13-C14 124°; C17-C18-B19-O20 153°; C3 on C5 equatorial; C11 on C10 axial,0.092
4,C1-O2-C3-O4 6°; O2-C3-C5-C6 166°; C9-C10-C11-O12 -131°; C10-C11-C13-C14 -121°; C17-C18-B19-O20 28°; C3 on C5 equatorial; C11 on C10 axial,0.130
5,C1-O2-C3-O4 -1°; O2-C3-C5-C6 11°; C9-C10-C11-O12 -30°; C10-C11-C13-C14 124°; C17-C18-B19-O20 156°; C3 on C5 equatorial; C11 on C10 axial,0.160

COC(=O)[C@@H]1CCCC[C@H]1C(=O)c1ccccc1B(O)O

conformer,shape,relative energy (eV)
1,C1-O2-C3-O4 -3°; O2-C3-C5-C6 128°; C9-C10-C11-O12 72°; C10-C11-C13-C14 37°; C17-C18-B19-O20 156°; C3 on C5 equatorial; C11 on C10 equatorial; hydrogen bond O20-H···O12 1.73 Å,0.000
2,C1-O2-C3-O4 2°; O2-C3-C5-C6 -85°; C9-C10-C11-O12 -80°; C10-C11-C13-C14 -57°; C17-C18-B19-O20 29°; C3 on C5 equatorial; C11 on C10 equatorial; hydrogen bond O21-H···O12 1.86 Å,0.073
3,C1-O2-C3-O4 -4°; O2-C3-C5-C6 66°; C9-C10-C11-O12 44°; C10-C11-C13-C14 11°; C17-C18-B19-O20 78°; C3 on C5 equatorial; C11 on C10 equatorial,0.214
4,C1-O2-C3-O4 -5°; O2-C3-C5-C6 109°; C9-C10-C11-O12 88°; C10-C11-C13-C14 12°; C17-C18-B19-O20 72°; C3 on C5 equatorial; C11 on C10 equatorial,0.225

COC(=O)[C@@H]1CCCC[C@@H]1C/C=C\n1nncc1S(C)(=O)=O

conformer,shape,relative energy (eV)
1,C1-O2-C3-O4 3°; O2-C3-C5-C6 -147°; C9-C10-C11-C12 65°; C10-C11-C12-C13 100°; C12-C13-N14-N15 -41°; C3 on C5 equatorial; C11 on C10 axial,0.000
2,C1-O2-C3-O4 -1°; O2-C3-C5-C6 -73°; C9-C10-C11-C12 67°; C10-C11-C12-C13 82°; C12-C13-N14-N15 -3°; C3 on C5 axial; C11 on C10 equatorial,0.097
3,C1-O2-C3-O4 0°; O2-C3-C5-C6 96°; C9-C10-C11-C12 -157°; C10-C11-C12-C13 -50°; C12-C13-N14-N15 -35°; C3 on C5 axial; C11 on C10 equatorial,0.101
4,C1-O2-C3-O4 1°; O2-C3-C5-C6 74°; C9-C10-C11-C12 63°; C10-C11-C12-C13 97°; C12-C13-N14-N15 -39°; C3 on C5 axial; C11 on C10 equatorial,0.114
5,C1-O2-C3-O4 2°; O2-C3-C5-C6 -160°; C9-C10-C11-C12 160°; C10-C11-C12-C13 -65°; C12-C13-N14-N15 -25°; C3 on C5 equatorial; C11 on C10 axial,0.130

COC(=O)[C@@H]1CCCC[C@H]1C/C=C/n1nncc1S(C)(=O)=O

conformer,shape,relative energy (eV)
1,C1-O2-C3-O4 0°; O2-C3-C5-C6 72°; C9-C10-C11-C12 68°; C10-C11-C12-C13 115°; C12-C13-N14-N15 -10°; C3 on C5 equatorial; C11 on C10 equatorial,0.000
2,C1-O2-C3-O4 -2°; O2-C3-C5-C6 -95°; C9-C10-C11-C12 69°; C10-C11-C12-C13 -107°; C12-C13-N14-N15 -21°; C3 on C5 equatorial; C11 on C10 equatorial,0.126
3,C1-O2-C3-O4 -2°; O2-C3-C5-C6 -82°; C9-C10-C11-C12 -88°; C10-C11-C12-C13 -116°; C12-C13-N14-N15 125°; C3 on C5 equatorial; C11 on C10 equatorial,0.143
4,C1-O2-C3-O4 -1°; O2-C3-C5-C6 -98°; C9-C10-C11-C12 -64°; C10-C11-C12-C13 118°; C12-C13-N14-N15 -147°; C3 on C5 equatorial; C11 on C10 equatorial,0.220
5,C1-O2-C3-O4 -1°; O2-C3-C5-C6 69°; C9-C10-C11-C12 -164°; C10-C11-C12-C13 12°; C12-C13-N14-N15 -6°; C3 on C5 axial; C11 on C10 axial,0.237